Conformers of C[S@](=O)/C=C/C=C\C=C\c1ccc(N)cc1 (computed, isolated molecules, atoms numbered as in the SMILES, hydrogens last, ±0.4 kJ/mol)

conformer: shape, relative energy (kJ/mol)
1: C1-S2-C4-C5 116°; C4-C5-C6-C7 177°; C6-C7-C8-C9 -178°; C8-C9-C10-C11 -174°; C12-C13-N14-H28 -26°, 0.00
2: C1-S2-C4-C5 -122°; C4-C5-C6-C7 -179°; C6-C7-C8-C9 -179°; C8-C9-C10-C11 4°; C12-C13-N14-H28 -158°, 7.08
3: C1-S2-C4-C5 119°; C4-C5-C6-C7 -37°; C6-C7-C8-C9 173°; C8-C9-C10-C11 -5°; C12-C13-N14-H28 -157°, 13.39
4: C1-S2-C4-C5 121°; C4-C5-C6-C7 171°; C6-C7-C8-C9 -34°; C8-C9-C10-C11 -3°; C12-C13-N14-H28 27°, 16.01
5: C1-S2-C4-C5 -126°; C4-C5-C6-C7 40°; C6-C7-C8-C9 -176°; C8-C9-C10-C11 0°; C12-C13-N14-H28 -157°, 17.22